**Torsional profiles of CC(=O)C[C@@H]1CC(=O)NC1=O, calculated (isolated molecules, the rest relaxed at each angle, atoms numbered as in the SMILES, hydrogens last, ±0.1 kcal/mol)**

C1-C2-C4-C5 angle (degrees): relative energy (kcal/mol)
- -120: 2.3
- -60: 2.5
- 0: 4.4
- 60: 4.3
- 120: 2.4
- 180: 0.0